Computed electron affinities of radicals (isolated molecules, 298.15 K, ±0.5 kcal/mol):

radical: anion | electron affinity (kcal/mol)
CC(C)COC(=O)[CH]N(C)C: CC(C)COC(=O)[CH-]N(C)C | 26.9
N[C]1CC(S)CCC1=O: N[C-]1CC(S)CCC1=O | 29.1
CC(S)C[CH]C=O: CC(S)C[CH-]C=O | 46.8
NC1CC(S)C[CH]C1=O: NC1CC(S)C[CH-]C1=O | 48.6
CC([S])CCC=O: CC([S-])CCC=O | 55.7
NC1CC([S])CCC1=O: NC1CC([S-])CCC1=O | 58.9
FC1=NC(C2CC2)=C[N]1: Fc1nc(C2CC2)c[n-]1 | 59.0
O=C(O)[C](O)C(=O)O: O=C(O)[C-](O)C(=O)O | 61.8
[O]C(=O)C(O)C(=O)O: O=C([O-])C(O)C(=O)O | 111.0